## Conformers of C=CO[C@@H](/C=C/CC)c1cccs1, calculated (isolated molecules, atoms numbered as in the SMILES, hydrogens last, ±0.1 kcal/mol)

conformer: shape, energy above the lowest (kcal/mol)
1: C1-C2-O3-C4 3°; C2-O3-C4-C5 161°; O3-C4-C5-C6 132°; C5-C6-C7-C8 119°; O3-C4-C9-C10 143°, 0.00
2: C1-C2-O3-C4 1°; C2-O3-C4-C5 165°; O3-C4-C5-C6 -123°; C5-C6-C7-C8 -121°; O3-C4-C9-C10 145°, 0.30
3: C1-C2-O3-C4 1°; C2-O3-C4-C5 164°; O3-C4-C5-C6 -1°; C5-C6-C7-C8 -117°; O3-C4-C9-C10 136°, 0.50
4: C1-C2-O3-C4 3°; C2-O3-C4-C5 164°; O3-C4-C5-C6 -124°; C5-C6-C7-C8 -2°; O3-C4-C9-C10 -33°, 0.57
5: C1-C2-O3-C4 -8°; C2-O3-C4-C5 81°; O3-C4-C5-C6 7°; C5-C6-C7-C8 119°; O3-C4-C9-C10 99°, 0.73